Computed torsional profiles (gas phase, the rest relaxed at each angle, atoms numbered as in the SMILES, hydrogens last, ±0.004 eV)

CC#CC[C@@H](F)N(C)C

C3-C4-C5-F6 angle (degrees): torsional energy (eV)
- 0: 0.246
- 15: 0.232
- 30: 0.171
- 45: 0.097
- 60: 0.047
- 75: 0.041
- 90: 0.075
- 105: 0.120
- 120: 0.140
- 135: 0.117
- 150: 0.068
- 165: 0.018
- 180: 0.000
- 195: 0.039
- 210: 0.127
- 225: 0.222
- 240: 0.273
- 255: 0.258
- 270: 0.205
- 285: 0.148
- 300: 0.109
- 315: 0.102
- 330: 0.139
- 345: 0.203

COc1ccc(CC#N)cc1

C5-C6-C7-C8 angle (degrees): torsional energy (eV)
- 0: 0.000
- 15: 0.002
- 30: 0.007
- 45: 0.016
- 60: 0.024
- 75: 0.028
- 90: 0.028
- 105: 0.025
- 120: 0.021
- 135: 0.017
- 150: 0.015
- 165: 0.015
- 180: 0.015
- 195: 0.015
- 210: 0.015
- 225: 0.017
- 240: 0.021
- 255: 0.025
- 270: 0.028
- 285: 0.028
- 300: 0.024
- 315: 0.016
- 330: 0.007
- 345: 0.002

C[Si](C)(C)c1cc(-c2ccccc2)n[nH]1

C6-C7-C8-C9 angle (degrees): torsional energy (eV)
- 0: 0.000
- 15: 0.001
- 30: 0.014
- 45: 0.045
- 60: 0.093
- 75: 0.140
- 90: 0.160
- 105: 0.138
- 120: 0.090
- 135: 0.043
- 150: 0.013
- 165: 0.001
- 180: 0.000
- 195: 0.001
- 210: 0.013
- 225: 0.043
- 240: 0.090
- 255: 0.138
- 270: 0.160
- 285: 0.140
- 300: 0.093
- 315: 0.045
- 330: 0.014
- 345: 0.001

FC(F)(F)c1ccno1

F1-C2-C5-C6 angle (degrees): torsional energy (eV)
- 0: 0.000
- 15: 0.006
- 30: 0.024
- 45: 0.046
- 60: 0.057
- 75: 0.044
- 90: 0.022
- 105: 0.006
- 120: 0.000
- 135: 0.006
- 150: 0.023
- 165: 0.045
- 180: 0.057
- 195: 0.045
- 210: 0.023
- 225: 0.006
- 240: 0.000
- 255: 0.006
- 270: 0.022
- 285: 0.044
- 300: 0.057
- 315: 0.046
- 330: 0.024
- 345: 0.006

C=C/C=N/C#CC

C1-C2-C3-N4 angle (degrees): torsional energy (eV)
- 0: 0.115
- 15: 0.121
- 30: 0.143
- 45: 0.187
- 60: 0.248
- 75: 0.312
- 90: 0.355
- 105: 0.343
- 120: 0.267
- 135: 0.166
- 150: 0.078
- 165: 0.020
- 180: 0.000
- 195: 0.020
- 210: 0.078
- 225: 0.166
- 240: 0.267
- 255: 0.343
- 270: 0.355
- 285: 0.312
- 300: 0.248
- 315: 0.187
- 330: 0.143
- 345: 0.121